Computed enthalpies of homolysis (isolated molecules, 298.15 K, machine-learned potential, ±0.5 kcal/mol)

**OC(CBr)CBr**

| bond | radicals formed | enthalpy of homolysis (kcal/mol) |
| --- | --- | --- |
| C-Br | [CH2]C(O)CBr + bromine atom ([Br]) | 71.4 |
| C-C | O[CH]CBr + [CH2]Br | 83.5 |
| C-H | O[C](CBr)CBr + hydrogen atom ([H]) | 90.3 |
| C-O | hydroxyl radical ([OH]) + BrC[CH]CBr | 92.4 |
| C-H | OC([CH]Br)CBr + hydrogen atom ([H]) | 100.2 |
| O-H | [O]C(CBr)CBr + hydrogen atom ([H]) | 109.5 |

**OC(CBr)Cc1ccccc1**

| bond | radicals formed | enthalpy of homolysis (kcal/mol) |
| --- | --- | --- |
| C-C | O[CH]CBr + benzyl radical ([CH2]c1ccccc1) | 72.5 |
| C-Br | [CH2]C(O)Cc1ccccc1 + bromine atom ([Br]) | 72.7 |
| C-C | O[CH]Cc1ccccc1 + [CH2]Br | 88.2 |
| C-H | O[C](CBr)Cc1ccccc1 + hydrogen atom ([H]) | 89.7 |
| C-H | OC([CH]c1ccccc1)CBr + hydrogen atom ([H]) | 91.4 |
| C-O | hydroxyl radical ([OH]) + BrC[CH]Cc1ccccc1 | 93.6 |
| C-H | OC([CH]Br)Cc1ccccc1 + hydrogen atom ([H]) | 100.7 |
| C-C | [CH2]C(O)CBr + phenyl radical ([c]1ccccc1) | 104.3 |
| O-H | [O]C(CBr)Cc1ccccc1 + hydrogen atom ([H]) | 107.8 |
| C-H | OC(CBr)Cc1[c]cccc1 + hydrogen atom ([H]) | 112.5 |
| C-H | OC(CBr)Cc1c[c]ccc1 + hydrogen atom ([H]) | 112.6 |
| C-H | OC(CBr)Cc1cc[c]cc1 + hydrogen atom ([H]) | 113.0 |

**OC(CC(F)(F)F)CC(F)(F)F**

| bond | radicals formed | enthalpy of homolysis (kcal/mol) |
| --- | --- | --- |
| C-C | O[CH]CC(F)(F)F + [CH2]C(F)(F)F | 88.0 |
| C-H | O[C](CC(F)(F)F)CC(F)(F)F + hydrogen atom ([H]) | 93.6 |
| C-O | hydroxyl radical ([OH]) + FC(F)(F)C[CH]CC(F)(F)F | 94.4 |
| C-C | [CH2]C(O)CC(F)(F)F + F[C](F)F | 100.8 |
| C-H | OC([CH]C(F)(F)F)CC(F)(F)F + hydrogen atom ([H]) | 103.3 |
| O-H | [O]C(CC(F)(F)F)CC(F)(F)F + hydrogen atom ([H]) | 109.2 |
| C-F | OC(C[C](F)F)CC(F)(F)F + fluorine atom ([F]) | 127.1 |

**OC(CC1CC1)CC(F)(F)F**

| bond | radicals formed | enthalpy of homolysis (kcal/mol) |
| --- | --- | --- |
| C-C | O[CH]CC(F)(F)F + [CH2]C1CC1 | 84.3 |
| C-C | O[CH]CC1CC1 + [CH2]C(F)(F)F | 89.1 |
| C-H | O[C](CC1CC1)CC(F)(F)F + hydrogen atom ([H]) | 94.2 |
| C-O | hydroxyl radical ([OH]) + FC(F)(F)C[CH]CC1CC1 | 95.6 |
| C-H | OC([CH]C1CC1)CC(F)(F)F + hydrogen atom ([H]) | 97.9 |
| C-C | [CH2]C(O)CC(F)(F)F + [CH]1CC1 | 100.4 |
| C-C | [CH2]C(O)CC1CC1 + F[C](F)F | 101.6 |
| C-H | OC([CH]C(F)(F)F)CC1CC1 + hydrogen atom ([H]) | 103.1 |
| C-H | OC(C[C]1CC1)CC(F)(F)F + hydrogen atom ([H]) | 106.5 |
| O-H | [O]C(CC1CC1)CC(F)(F)F + hydrogen atom ([H]) | 107.7 |
| C-H | OC(CC1[CH]C1)CC(F)(F)F + hydrogen atom ([H]) | 108.8 |
| C-F | OC(C[C](F)F)CC1CC1 + fluorine atom ([F]) | 127.5 |

**OC(CCc1ccccc1)CC1CC1**

| bond | radicals formed | enthalpy of homolysis (kcal/mol) |
| --- | --- | --- |
| C-C | [CH2]C(O)CC1CC1 + benzyl radical ([CH2]c1ccccc1) | 78.1 |
| C-C | O[CH]CCc1ccccc1 + [CH2]C1CC1 | 83.4 |
| C-C | O[CH]CC1CC1 + [CH2]Cc1ccccc1 | 86.6 |
| C-H | OC(C[CH]c1ccccc1)CC1CC1 + hydrogen atom ([H]) | 87.4 |
| C-H | O[C](CCc1ccccc1)CC1CC1 + hydrogen atom ([H]) | 93.3 |
| C-O | hydroxyl radical ([OH]) + [CH](CCc1ccccc1)CC1CC1 | 95.1 |
| C-H | OC([CH]C1CC1)CCc1ccccc1 + hydrogen atom ([H]) | 96.5 |
| C-C | [CH2]C(O)CCc1ccccc1 + [CH]1CC1 | 98.5 |
| C-H | OC([CH]Cc1ccccc1)CC1CC1 + hydrogen atom ([H]) | 99.5 |
| C-C | [CH2]CC(O)CC1CC1 + phenyl radical ([c]1ccccc1) | 102.3 |
| C-H | OC(CCc1ccccc1)C[C]1CC1 + hydrogen atom ([H]) | 104.7 |
| O-H | [O]C(CCc1ccccc1)CC1CC1 + hydrogen atom ([H]) | 105.4 |
| C-H | OC(CCc1ccccc1)CC1[CH]C1 + hydrogen atom ([H]) | 108.8 |
| C-H | OC(CCc1cc[c]cc1)CC1CC1 + hydrogen atom ([H]) | 111.5 |
| C-H | OC(CCc1c[c]ccc1)CC1CC1 + hydrogen atom ([H]) | 112.3 |
| C-H | OC(CCc1[c]cccc1)CC1CC1 + hydrogen atom ([H]) | 112.4 |

**OC(CCc1ccccc1)CCc1ccccc1**

| bond | radicals formed | enthalpy of homolysis (kcal/mol) |
| --- | --- | --- |
| C-C | [CH2]C(O)CCc1ccccc1 + benzyl radical ([CH2]c1ccccc1) | 78.5 |
| C-C | O[CH]CCc1ccccc1 + [CH2]Cc1ccccc1 | 87.7 |
| C-H | OC(C[CH]c1ccccc1)CCc1ccccc1 + hydrogen atom ([H]) | 89.4 |
| C-H | O[C](CCc1ccccc1)CCc1ccccc1 + hydrogen atom ([H]) | 93.1 |
| C-O | hydroxyl radical ([OH]) + [CH](CCc1ccccc1)CCc1ccccc1 | 95.2 |
| C-H | OC([CH]Cc1ccccc1)CCc1ccccc1 + hydrogen atom ([H]) | 100.7 |
| C-C | [CH2]CC(O)CCc1ccccc1 + phenyl radical ([c]1ccccc1) | 103.9 |
| O-H | [O]C(CCc1ccccc1)CCc1ccccc1 + hydrogen atom ([H]) | 105.5 |
| C-H | OC(CCc1[c]cccc1)CCc1ccccc1 + hydrogen atom ([H]) | 112.2 |
| C-H | OC(CCc1c[c]ccc1)CCc1ccccc1 + hydrogen atom ([H]) | 112.3 |
| C-H | OC(CCc1cc[c]cc1)CCc1ccccc1 + hydrogen atom ([H]) | 112.7 |